**Heats of reaction, computed (gas phase, 298.15 K, from a machine-learned potential, ±0.03 eV)**

reaction: type | reaction enthalpy (eV)
NC(=O)c1cocc1Br + ClCl → NC(=O)c1c(Br)coc1Cl + Cl: chlorination of the aromatic ring | -1.038
NC(=O)c1cocc1Br + ClCl → NC(=O)c1coc(Cl)c1Br + Cl: chlorination of the aromatic ring | -1.116